Molecules relaxed and distorted, calculated positions (Å). Atoms in the order of the SMILES, hydrogens last

CC(=O)CC(=O)O/N=C/[S@](C)=O:

Relaxed:
21
positions
C -2.295 -0.167 1.184
C -1.093 0.735 1.227
O -0.285 0.705 2.125
C -0.955 1.749 0.097
C -1.395 1.249 -1.254
O -2.314 1.673 -1.887
O -0.669 0.218 -1.813
N 0.321 -0.273 -0.938
C 1.002 -1.185 -1.497
S 2.277 -2.055 -0.578
C 2.546 -0.811 0.682
O 3.458 -2.075 -1.467
H -3.201 0.419 1.024
H -2.206 -0.852 0.340
H -2.367 -0.732 2.108
H 0.079 2.079 0.072
H -1.602 2.597 0.322
H 0.855 -1.520 -2.520
H 3.346 -1.206 1.304
H 2.857 0.113 0.200
H 1.640 -0.663 1.266

1.542 eV higher:
21
positions
C -2.325 -0.152 1.280
C -1.056 0.729 1.256
O -0.260 0.665 2.101
C -0.951 1.699 0.099
C -1.392 1.192 -1.224
O -2.318 1.654 -1.890
O -0.669 0.199 -1.764
N 0.354 -0.248 -0.962
C 1.065 -1.087 -1.593
S 2.317 -2.082 -0.507
C 2.557 -0.804 0.784
O 3.424 -2.042 -1.449
H -3.178 0.407 0.972
H -2.186 -0.872 0.306
H -2.387 -0.745 2.156
H 0.107 2.047 0.078
H -1.667 2.635 0.288
H 0.827 -1.509 -2.577
H 3.275 -1.189 1.281
H 2.911 0.091 0.177
H 1.576 -0.675 1.320

O=C(CCl)NCCl:

3.415 eV higher:
12
positions
O 0.310 1.588 -0.263
C 0.274 0.448 -0.340
C 1.181 0.043 -1.458
Cl 1.088 -1.725 -1.765
N -0.372 -0.280 0.307
C -1.090 -0.034 1.431
Cl -0.129 -0.131 2.957
H 0.643 0.458 -2.441
H 2.076 0.202 -1.405
H -0.331 -1.365 0.053
H -1.407 1.082 1.407
H -2.070 -0.469 1.704

Relaxed:
12
positions
O 0.233 1.726 -0.224
C 0.253 0.529 -0.421
C 1.070 0.005 -1.587
Cl 1.094 -1.764 -1.784
N -0.442 -0.372 0.321
C -1.141 0.041 1.484
Cl -0.137 -0.087 2.973
H 0.672 0.437 -2.499
H 2.094 0.339 -1.452
H -0.277 -1.351 0.158
H -1.413 1.084 1.380
H -2.008 -0.586 1.652

O=C1N[C@H](Cl)[C@@H]1Cc1ccccc1:

Relaxed:
23
positions
O 3.727 -1.614 0.439
C 2.896 -1.261 -0.347
N 2.922 -1.051 -1.709
C 1.582 -0.541 -1.798
Cl 1.509 1.197 -2.228
C 1.405 -0.883 -0.289
C 0.989 0.175 0.714
C -0.500 0.405 0.727
C -1.055 1.581 0.228
C -2.434 1.772 0.231
C -3.276 0.787 0.732
C -2.731 -0.391 1.236
C -1.355 -0.577 1.232
H 3.676 -1.035 -2.375
H 0.931 -1.042 -2.505
H 0.793 -1.779 -0.177
H 1.516 1.107 0.512
H 1.320 -0.174 1.694
H -0.405 2.349 -0.167
H -2.849 2.691 -0.158
H -4.346 0.934 0.735
H -3.377 -1.160 1.635
H -0.936 -1.491 1.637

10.359 eV higher:
23
positions
O 3.762 -1.682 0.443
C 2.702 -1.311 -0.310
N 2.824 -0.854 -1.514
C 1.722 -0.567 -1.744
Cl 1.660 1.146 -2.148
C 1.325 -0.815 -0.304
C 1.026 0.268 0.859
C -0.526 0.350 0.737
C -1.063 1.592 0.285
C -2.590 1.754 0.322
C -3.415 0.647 0.738
C -2.640 -0.405 1.300
C -1.084 -0.620 1.161
H 3.739 -1.060 -2.354
H 0.931 -1.005 -2.373
H 0.835 -1.749 -0.005
H 1.462 1.133 0.304
H 1.306 -0.353 1.624
H -0.427 2.338 -0.072
H -2.651 2.614 -0.265
H -4.409 0.716 0.831
H -3.360 -1.125 1.488
H -1.001 -1.693 1.919